Proton affinities (computed, isolated molecules, 298.15 K, ±2 kJ/mol)

**c1onc2c1CCCS2**

ion formed	atom	proton affinity (kJ/mol)
c1o[nH+]c2c1CCCS2	N	897.8
c1onc2c1CCC[SH+]2	S	799.7

**CCNC(=O)CF**

ion formed	atom	proton affinity (kJ/mol)
CCNC(=[OH+])CF	O	863.0

**CC(CCC=O)S(C)(=O)=O**

ion formed	atom	proton affinity (kJ/mol)
CC(CCC=O)S(C)(=O)=[OH+]	O	873.2
CC(CCC=[OH+])S(C)(=O)=O	O	865.9

**CC(C)(CC(N)=O)CC(=O)Nc1cscn1**

ion formed	atom	proton affinity (kJ/mol)
CC(C)(CC(N)=O)CC(=[OH+])Nc1cscn1	O	966.4
CC(C)(CC(N)=O)CC(=O)Nc1csc[nH+]1	N	947.9
CC(C)(CC(=O)Nc1cscn1)CC(N)=[OH+]	O	947.4

**CC1C(Cl)N1C#N**

ion formed	atom	proton affinity (kJ/mol)
CC1C(Cl)N1C#[NH+]	N	824.7
CC1C(Cl)[NH+]1C#N	N	782.3

**CC(C)c1cccc(C#N)c1**

ion formed	atom	proton affinity (kJ/mol)
CC(C)c1cccc(C#[NH+])c1	N	823.9

**C#CN1C(=O)CC(=O)NC1=O**

ion formed	atom	proton affinity (kJ/mol)
C#CN1C(=O)CC(=O)NC1=[OH+]	O	805.9
C#CN1C(=O)NC(=O)CC1=[OH+]	O	799.2
C#CN1C(=O)CC(=[OH+])NC1=O	O	782.1

**C#CC12C(CNC1SCc1ccncn1)COCN2C(C)C**

ion formed	atom	proton affinity (kJ/mol)
C#CC12C(C[NH2+]C1SCc1ccncn1)COCN2C(C)C	N	1014.4
C#CC12C(CNC1SCc1ccncn1)COC[NH+]2C(C)C	N	981.7
C#CC12C(CNC1SCc1ccnc[nH+]1)COCN2C(C)C	N	957.1
C#CC12C(CNC1SCc1cc[nH+]cn1)COCN2C(C)C	N	934.2
C#CC12C(CNC1SCc1ccncn1)C[OH+]CN2C(C)C	O	880.6
C#CC12C(CNC1[SH+]Cc1ccncn1)COCN2C(C)C	S	878.4